## Reaction enthalpies from bond strengths, computed (isolated molecules, 298.15 K, bond dissociation enthalpies in kJ/mol, ±2 kJ/mol)

CSCCCCCN + hydrogen bromide (Br) → NCCCBr + CCSC; broken C-C in CSCCCCCN 367, Br-H in hydrogen bromide (Br) 365; formed C-Br in NCCCBr 301, C-H in CCSC 420; ΔH 732 - 721 = 11 kJ/mol